Conformers (computed, gas phase, atoms numbered as in the SMILES, hydrogens last, ±0.1 kcal/mol):

**NC(=O)[C@H](O)CC(=O)Cc1ccncc1**

conformer: shape, energy above the lowest (kcal/mol)
1: H16-N1-C2-O3 -171°; N1-C2-C4-O5 -28°; C2-C4-O5-H19 -76°; C2-C4-C6-C7 58°; C4-C6-C7-O8 37°; hydrogen bond O5-H···O8 1.99 Å, 0.00
2: H16-N1-C2-O3 -170°; N1-C2-C4-O5 -29°; C2-C4-O5-H19 -76°; C2-C4-C6-C7 56°; C4-C6-C7-O8 41°; hydrogen bond O5-H···O8 2.00 Å, 0.24
3: H16-N1-C2-O3 -170°; N1-C2-C4-O5 -29°; C2-C4-O5-H19 -76°; C2-C4-C6-C7 55°; C4-C6-C7-O8 43°; hydrogen bond O5-H···O8 2.00 Å, 0.28
4: H16-N1-C2-O3 0°; N1-C2-C4-O5 -171°; C2-C4-O5-H19 -7°; C2-C4-C6-C7 -80°; C4-C6-C7-O8 1°; hydrogen bond N1-H···O8 2.04 Å; hydrogen bond O5-H···O3 1.94 Å, 0.84
5: H16-N1-C2-O3 -2°; N1-C2-C4-O5 -174°; C2-C4-O5-H19 -3°; C2-C4-C6-C7 -83°; C4-C6-C7-O8 12°; hydrogen bond N1-H···O8 1.99 Å; hydrogen bond O5-H···O3 1.93 Å, 0.85

**O=C(N[C@H]1CCC[C@H]1[C@H](O)c1ccsn1)c1nncc2scnc12**

1: O1-C2-N3-C4 -2°; C2-N3-C4-C5 157°; C7-C8-C9-O10 -168°; C8-C9-O10-H35 -65°; C8-C9-C11-C12 144°; hydrogen bond O10-H···O1 1.87 Å, 0.00
2: O1-C2-N3-C4 -3°; C2-N3-C4-C5 163°; C7-C8-C9-O10 61°; C8-C9-O10-H35 -121°; C8-C9-C11-C12 -63°; hydrogen bond O10-H···N15 2.04 Å, 1.88
3: O1-C2-N3-C4 -2°; C2-N3-C4-C5 147°; C7-C8-C9-O10 175°; C8-C9-O10-H35 -71°; C8-C9-C11-C12 -75°; hydrogen bond O10-H···O1 1.94 Å, 3.20
4: O1-C2-N3-C4 -2°; C2-N3-C4-C5 167°; C7-C8-C9-O10 61°; C8-C9-O10-H35 -121°; C8-C9-C11-C12 -62°; hydrogen bond N3-H···N23 1.99 Å; hydrogen bond O10-H···N15 2.03 Å, 3.23
5: O1-C2-N3-C4 -7°; C2-N3-C4-C5 -52°; C7-C8-C9-O10 40°; C8-C9-O10-H35 53°; C8-C9-C11-C12 119°; hydrogen bond O10-H···O1 1.79 Å, 4.30